Conformers, calculated (gas phase, atoms numbered as in the SMILES, hydrogens last, machine-learned potential, ±0.4 kJ/mol):

**O[C@@H]1CCC[C@H](c2ccccc2)C1**

| conformer | shape | ΔE (kJ/mol) |
| --- | --- | --- |
| 1 | H14-O1-C2-C3 179°; C5-C6-C7-C8 117°; O1 on C2 equatorial; C7 on C6 equatorial | 0.00 |
| 2 | H14-O1-C2-C3 -57°; C5-C6-C7-C8 115°; O1 on C2 equatorial; C7 on C6 equatorial | 0.54 |
| 3 | H14-O1-C2-C3 -58°; C5-C6-C7-C8 -59° | 25.24 |
| 4 | H14-O1-C2-C3 -177°; C5-C6-C7-C8 121° | 29.72 |
| 5 | H14-O1-C2-C3 59°; C5-C6-C7-C8 123° | 30.23 |

**OC[C@@H]1CCC[C@@H](C2CC2)C1**

| conformer | shape | ΔE (kJ/mol) |
| --- | --- | --- |
| 1 | H12-O1-C2-C3 179°; O1-C2-C3-C4 -176°; C6-C7-C8-C9 -30°; C2 on C3 axial; C8 on C7 equatorial | 0.00 |
| 2 | H12-O1-C2-C3 -73°; O1-C2-C3-C4 65°; C6-C7-C8-C9 -28°; C2 on C3 axial; C8 on C7 equatorial | 9.20 |
| 3 | H12-O1-C2-C3 62°; O1-C2-C3-C4 -174°; C6-C7-C8-C9 -81° | 10.48 |
| 4 | H12-O1-C2-C3 64°; O1-C2-C3-C4 -68°; C6-C7-C8-C9 -155° | 11.14 |
| 5 | H12-O1-C2-C3 -63°; O1-C2-C3-C4 -178°; C6-C7-C8-C9 -155° | 11.22 |

**OC[C@@H]1CCC[C@H](C2CC2)C1**

| conformer | shape | ΔE (kJ/mol) |
| --- | --- | --- |
| 1 | H12-O1-C2-C3 -65°; O1-C2-C3-C4 -174°; C6-C7-C8-C9 154°; C2 on C3 equatorial; C8 on C7 equatorial | 0.00 |
| 2 | H12-O1-C2-C3 67°; O1-C2-C3-C4 -63°; C6-C7-C8-C9 154°; C2 on C3 equatorial; C8 on C7 equatorial | 0.21 |
| 3 | H12-O1-C2-C3 -180°; O1-C2-C3-C4 -175°; C6-C7-C8-C9 154°; C2 on C3 equatorial; C8 on C7 equatorial | 0.49 |
| 4 | H12-O1-C2-C3 -68°; O1-C2-C3-C4 64°; C6-C7-C8-C9 153°; C2 on C3 equatorial; C8 on C7 equatorial | 1.85 |
| 5 | H12-O1-C2-C3 -66°; O1-C2-C3-C4 -175°; C6-C7-C8-C9 27°; C2 on C3 equatorial; C8 on C7 equatorial | 7.23 |

**OC[C@@H]1CCC[C@@H](CO)C1**

| conformer | shape | ΔE (kJ/mol) |
| --- | --- | --- |
| 1 | H11-O1-C2-C3 -68°; O1-C2-C3-C4 -175°; C6-C7-C8-O9 -174°; C7-C8-O9-H24 -179°; C2 on C3 axial; C8 on C7 equatorial | 0.00 |
| 2 | H11-O1-C2-C3 62°; O1-C2-C3-C4 -178°; C6-C7-C8-O9 -60°; C7-C8-O9-H24 -65°; C2 on C3 axial; C8 on C7 equatorial | 0.48 |
| 3 | H11-O1-C2-C3 -61°; O1-C2-C3-C4 -59°; C6-C7-C8-O9 -59°; C7-C8-O9-H24 -64°; C2 on C3 axial; C8 on C7 equatorial | 1.54 |
| 4 | H11-O1-C2-C3 -58°; O1-C2-C3-C4 -60°; C6-C7-C8-O9 62°; C7-C8-O9-H24 -179°; C2 on C3 axial; C8 on C7 equatorial | 2.28 |
| 5 | H11-O1-C2-C3 57°; O1-C2-C3-C4 -175°; C6-C7-C8-O9 -176°; C7-C8-O9-H24 179°; C2 on C3 axial; C8 on C7 equatorial | 3.14 |

**OC[C@@H]1CCC[C@H](CO)C1**

| conformer | shape | ΔE (kJ/mol) |
| --- | --- | --- |
| 1 | H11-O1-C2-C3 180°; O1-C2-C3-C4 -175°; C6-C7-C8-O9 62°; C7-C8-O9-H24 -179°; C2 on C3 equatorial; C8 on C7 equatorial | 0.00 |
| 2 | H11-O1-C2-C3 -64°; O1-C2-C3-C4 -60°; C6-C7-C8-O9 175°; C7-C8-O9-H24 -178°; C2 on C3 equatorial; C8 on C7 equatorial | 0.07 |
| 3 | H11-O1-C2-C3 179°; O1-C2-C3-C4 -62°; C6-C7-C8-O9 177°; C7-C8-O9-H24 -64°; C2 on C3 equatorial; C8 on C7 equatorial | 0.18 |
| 4 | H11-O1-C2-C3 -177°; O1-C2-C3-C4 -174°; C6-C7-C8-O9 178°; C7-C8-O9-H24 -60°; C2 on C3 equatorial; C8 on C7 equatorial | 1.41 |
| 5 | H11-O1-C2-C3 -178°; O1-C2-C3-C4 -174°; C6-C7-C8-O9 -62°; C7-C8-O9-H24 -180°; C2 on C3 equatorial; C8 on C7 equatorial | 1.62 |

**OC[C@@H]1CCC[C@@H](F)C1**

| conformer | shape | ΔE (kJ/mol) |
| --- | --- | --- |
| 1 | H10-O1-C2-C3 180°; O1-C2-C3-C4 63°; C2 on C3 equatorial; F8 on C7 axial | 0.00 |
| 2 | H10-O1-C2-C3 63°; O1-C2-C3-C4 -179°; C2 on C3 equatorial; F8 on C7 axial | 0.44 |
| 3 | H10-O1-C2-C3 -179°; O1-C2-C3-C4 -61°; C2 on C3 equatorial; F8 on C7 axial | 1.18 |
| 4 | H10-O1-C2-C3 -180°; O1-C2-C3-C4 -61°; C2 on C3 axial; F8 on C7 equatorial | 7.28 |
| 5 | H10-O1-C2-C3 178°; O1-C2-C3-C4 65°; C2 on C3 axial; F8 on C7 equatorial | 9.97 |